Reaction thermochemistry (calculated, gas phase, 298.15 K, from a machine-learned potential, ±2 kJ/mol):

{"reaction": "CC(C)(C)C1NC1CN + ClCl = CC(C)(C)C1NC1(Cl)CN + Cl", "type": "chlorination of a saturated carbon", "heat_of_reaction_kj_per_mol": -123}
{"reaction": "c1cc2cnnnc2o1 + ClCl = Clc1coc2nnncc12 + Cl", "type": "chlorination of the aromatic ring", "heat_of_reaction_kj_per_mol": -102}
{"reaction": "NC(=O)CNCC1CC1 + [H][H] = CC(C)CNCC(N)=O", "type": "opening of the three-membered ring with hydrogen", "heat_of_reaction_kj_per_mol": -156}
{"reaction": "C=CCC(C)(C)C1CC1 + ClCl = C=CCC(C)(CCl)C1CC1 + Cl", "type": "chlorination of a saturated carbon", "heat_of_reaction_kj_per_mol": -122}
{"reaction": "CCC=NCN + [H][H] = CCCNCN", "type": "hydrogenation of the C=N bond", "heat_of_reaction_kj_per_mol": -82}
{"reaction": "C=C(C)c1cccs1 + O[N+](=O)[O-] = C=C(C)c1sccc1[N+](=O)[O-] + O", "type": "nitration of the aromatic ring with nitric acid", "heat_of_reaction_kj_per_mol": -112}
{"reaction": "C=CCCC(C)CO = C=CCCC(C)C=O + [H][H]", "type": "loss of hydrogen from the alcohol", "heat_of_reaction_kj_per_mol": 69}
{"reaction": "C1NCC2OCOC2O1 + ClCl = ClC12CNCOC1OCO2 + Cl", "type": "chlorination of a saturated carbon", "heat_of_reaction_kj_per_mol": -154}
{"reaction": "CN=C(C)COC + C = CC=NC + CCOC", "type": "exchange of groups with methane", "heat_of_reaction_kj_per_mol": 13}
{"reaction": "C[Si](C)(C)C(O)CN + C = CC(O)[Si](C)(C)C + CN", "type": "exchange of groups with methane", "heat_of_reaction_kj_per_mol": 31}
{"reaction": "NCC=CCCCl + BrBr = NCC(Br)C(Br)CCCl", "type": "addition of bromine to the C=C bond", "heat_of_reaction_kj_per_mol": -127}